(NaBO2)2 clusters (±0.05 eV), calculated

isomer,shape,neighbours per atom,relative energy (eV)
A,flat,2.0,0.0
B,flat,2.0,0.5
C,flat,2.5,0.7
D,flat,2.0,0.9
E,flat,2.5,1.1
F,flat,2.5,1.2
G,flat,2.2,1.3
H,straight,1.8,1.4

Isomer A (Å):
atom,x,y,z
Na,-3.157,-0.349,-0.198
B,-0.655,-1.456,-1.470
B,-0.979,1.552,0.660
Na,1.523,0.444,-0.610
O,0.575,-1.220,-1.563
O,-1.892,-1.640,-1.339
O,-2.210,1.319,0.748
O,0.259,1.733,0.534

Neighbours:
B: 2 with 2 O
Na: 2 with 2 O
O: 4 with 1 B and 1 Na

Isomer B (Å):
8
B2Na2O4
Na     -1.804     -0.466      0.397
B      -0.315     -1.788     -1.994
B      -0.113      1.641      1.166
Na      1.384      0.602     -0.985
O      -0.271     -0.834     -1.129
O      -0.355     -2.700     -2.819
O      -1.216      1.220      1.598
O       0.983      1.956      0.637

Neighbours:
B: 2 with 2 O
Na: 2 with 2 O
O: 2 with 1 B and 1 Na, 1 with 1 B and 2 Na, 1 with 1 B

Isomer C (Å):
Na (1.95, -1.36, -1.74); O (-0.38, 1.04, 0.04); B (0.56, 0.41, -0.81); Na (-1.86, 1.47, 1.60); O (-1.24, -0.60, 1.66); O (0.46, -0.94, -0.19); B (-0.48, -0.31, 0.67); O (1.33, 0.70, -1.79)

Neighbours:
B: 2 with 3 O
Na: 2 with 2 O
O: 2 with 2 B and 1 Na, 2 with 1 B and 1 Na